Acidities of COC(=O)COCc1ccc(C#N)cc1, calculated (isolated molecules, 298.15 K, machine-learned potential, ±0.6 kcal/mol)

ion formed: atom; deprotonation enthalpy (kcal/mol)
- COC(=O)[CH-]OCc1ccc(C#N)cc1: C; 360.2